Calculated conformers of CC(C)(C)c1nnnc2cccc(F)c12 (isolated molecules, atoms numbered as in the SMILES, hydrogens last, from a machine-learned potential, ±0.4 kJ/mol)

{"conformer": "1", "shape": "C1-C2-C5-N6 -118°", "energy_above_the_lowest_kj_per_mol": 0.0}
{"conformer": "2", "shape": "C1-C2-C5-N6 -180°", "energy_above_the_lowest_kj_per_mol": 25.7}